# Bonds broken and formed, computed (gas phase, 298.15 K, bond dissociation enthalpies in kcal/mol, from a machine-learned potential, ±0.5 kcal/mol)

CC=CCN + F -> CC=CF + CN
Broken: C-C in CC=CCN 93.5, F-H in F 136.3
Formed: C-F in CC=CF 124.3, C-H in CN 92.7
ΔH = 229.8 - 217.0 = 12.8 kcal/mol

CSCC=CCl + N -> NC=CCl + CSC
Broken: C-C in CSCC=CCl 95.7, N-H in N 107.2
Formed: C-N in NC=CCl 105.1, C-H in CSC 93.5
ΔH = 202.9 - 198.6 = 4.3 kcal/mol

CC(O)(C#N)CCl + C -> CO + CC(C#N)CCl
Broken: O-C in CC(O)(C#N)CCl 86.1, C-H in C 104.7
Formed: O-C in CO 91.8, C-H in CC(C#N)CCl 90.4
ΔH = 190.8 - 182.2 = 8.6 kcal/mol

CCCC#CCSC + BrBr -> CSCC#CBr + CCCBr
Broken: C-C in CCCC#CCSC 125.2, Br-Br in BrBr 46.0
Formed: C-Br in CSCC#CBr 95.5, C-Br in CCCBr 71.4
ΔH = 171.2 - 166.9 = 4.3 kcal/mol

CC(=O)c1cocc1N + BrBr -> CC(=O)c1cocc1Br + NBr
Broken: C-N in CC(=O)c1cocc1N 110.8, Br-Br in BrBr 46.0
Formed: C-Br in CC(=O)c1cocc1Br 85.0, N-Br in NBr 52.1
ΔH = 156.8 - 137.1 = 19.7 kcal/mol